# Isomers (computed, gas phase, 298.15 K)

## C13H13N5O3 (±0.3 kcal/mol)

{"isomer": "O=[N+]([O-])c1ccoc1/N=C/[C@H]1CCCCc2nncnc21", "enthalpy_above_the_lowest_of_these_kcal_per_mol": 0.0}
{"isomer": "O=[N+]([O-])c1ccoc1/N=C\\[C@H]1CCCCc2nncnc21", "enthalpy_above_the_lowest_of_these_kcal_per_mol": 1.1}

## C14H20BrN3O2 (±0.9 kcal/mol)

{"isomer": "NC(=O)[C@H](O)[C@@H](Cc1cnccn1)C1(Br)CCCCC1", "enthalpy_above_the_lowest_of_these_kcal_per_mol": 0.0}
{"isomer": "CO[C@]1(/C=C(/Br)c2cnno2)CCN[C@H]2CCCC[C@@H]21", "enthalpy_above_the_lowest_of_these_kcal_per_mol": 80.4}